# Calculated effects of one substituent (isolated molecules, 298.15 K, ±0.6 kcal/mol)

## Bond dissociation enthalpy

substituent: molecule, product, bond dissociation enthalpy (kcal/mol)
isopropyl: CC(C)CC(O)CN(C)C, [CH2]C(C)C + CN(C)C[CH]O, 85.4
ethynyl: C#CCC(O)CN(C)C, C#C[CH2] + CN(C)C[CH]O, 75.0
hydroxymethyl: CN(C)CC(O)CCO, CN(C)C[CH]O + [CH2]CO, 86.9
trifluoromethyl: CN(C)CC(O)CC(F)(F)F, CN(C)C[CH]O + [CH2]C(F)(F)F, 87.7
methoxycarbonyl: COC(=O)CC(O)CN(C)C, [CH2]C(=O)OC + CN(C)C[CH]O, 82.0
bromo: CN(C)CC(O)CBr, CN(C)C[CH]O + [CH2]Br, 85.6
methoxy: COCC(O)CN(C)C, [CH2]OC + CN(C)C[CH]O, 82.0
aminomethyl: CN(C)CC(O)CCN, CN(C)C[CH]O + [CH2]CN, 86.0
carboxy: CN(C)CC(O)CC(=O)O, CN(C)C[CH]O + [CH2]C(=O)O, 82.2
methylsulfonyl: CN(C)CC(O)CS(C)(=O)=O, CN(C)C[CH]O + [CH2]S(C)(=O)=O, 90.0
vinyl: C=CCC(O)CN(C)C, [CH2]C=C + CN(C)C[CH]O, 71.0
mercapto: CN(C)CC(O)CS, CN(C)C[CH]O + [CH2]S, 80.1
acetamido: CC(=O)NCC(O)CN(C)C, [CH2]NC(C)=O + CN(C)C[CH]O, 81.4
nitro: CN(C)CC(O)C[N+](=O)[O-], CN(C)C[CH]O + [CH2][N+](=O)[O-], 85.6
methylthio: CSCC(O)CN(C)C, [CH2]SC + CN(C)C[CH]O, 77.8
acetyl: CC(=O)CC(O)CN(C)C, [CH2]C(C)=O + CN(C)C[CH]O, 80.1
H: CC(O)CN(C)C, [CH3] + CN(C)C[CH]O, 86.0
chloro: CN(C)CC(O)CCl, CN(C)C[CH]O + [CH2]Cl, 84.3
acetoxy: CC(=O)OCC(O)CN(C)C, [CH2]OC(C)=O + CN(C)C[CH]O, 84.4
ethyl: CCCC(O)CN(C)C, [CH2]CC + CN(C)C[CH]O, 85.4
tert-butyl: CN(C)CC(O)CC(C)(C)C, CN(C)C[CH]O + [CH2]C(C)(C)C, 84.5
methyl: CCC(O)CN(C)C, [CH2]C + CN(C)C[CH]O, 85.0
fluoro: CN(C)CC(O)CF, CN(C)C[CH]O + [CH2]F, 86.8
hydroxy: CN(C)CC(O)CO, CN(C)C[CH]O + [CH2]O, 84.5
benzyl: CN(C)CC(O)CCc1ccccc1, CN(C)C[CH]O + [CH2]Cc1ccccc1, 86.3
amino: CN(C)CC(O)CN, CN(C)C[CH]O + [CH2]N, 79.2
phenyl: CN(C)CC(O)Cc1ccccc1, CN(C)C[CH]O + [CH2]c1ccccc1, 73.9
dimethylamino: CN(C)CC(O)CN(C)C, [CH2]N(C)C + CN(C)C[CH]O, 76.4
cyclopropyl: CN(C)CC(O)CC1CC1, CN(C)C[CH]O + [CH2]C1CC1, 82.2
cyano: CN(C)CC(O)CC#N, CN(C)C[CH]O + [CH2]C#N, 79.6
carbamoyl: CN(C)CC(O)CC(N)=O, CN(C)C[CH]O + [CH2]C(N)=O, 84.4
formyl: CN(C)CC(O)CC=O, CN(C)C[CH]O + [CH2]C=O, 78.6

substituent: molecule, product, bond dissociation enthalpy (kcal/mol)
methoxycarbonyl: COC(=O)CC(=O)Nc1cccc(S)c1, [CH2]C(=O)OC + O=[C]Nc1cccc(S)c1, 85.0
tert-butyl: CC(C)(C)CC(=O)Nc1cccc(S)c1, [CH2]C(C)(C)C + O=[C]Nc1cccc(S)c1, 88.0
acetoxy: CC(=O)OCC(=O)Nc1cccc(S)c1, [CH2]OC(C)=O + O=[C]Nc1cccc(S)c1, 86.4
vinyl: C=CCC(=O)Nc1cccc(S)c1, [CH2]C=C + O=[C]Nc1cccc(S)c1, 73.7
amino: NCC(=O)Nc1cccc(S)c1, [CH2]N + O=[C]Nc1cccc(S)c1, 83.3
mercapto: O=C(CS)Nc1cccc(S)c1, O=[C]Nc1cccc(S)c1 + [CH2]S, 82.0
cyano: N#CCC(=O)Nc1cccc(S)c1, [CH2]C#N + O=[C]Nc1cccc(S)c1, 79.8
methylthio: CSCC(=O)Nc1cccc(S)c1, [CH2]SC + O=[C]Nc1cccc(S)c1, 81.9
ethynyl: C#CCC(=O)Nc1cccc(S)c1, C#C[CH2] + O=[C]Nc1cccc(S)c1, 77.3
aminomethyl: NCCC(=O)Nc1cccc(S)c1, [CH2]CN + O=[C]Nc1cccc(S)c1, 91.4
H: CC(=O)Nc1cccc(S)c1, [CH3] + O=[C]Nc1cccc(S)c1, 88.1
carboxy: O=C(O)CC(=O)Nc1cccc(S)c1, [CH2]C(=O)O + O=[C]Nc1cccc(S)c1, 84.4
carbamoyl: NC(=O)CC(=O)Nc1cccc(S)c1, [CH2]C(N)=O + O=[C]Nc1cccc(S)c1, 87.1
dimethylamino: CN(C)CC(=O)Nc1cccc(S)c1, [CH2]N(C)C + O=[C]Nc1cccc(S)c1, 82.5
formyl: O=CCC(=O)Nc1cccc(S)c1, [CH2]C=O + O=[C]Nc1cccc(S)c1, 81.2
acetamido: CC(=O)NCC(=O)Nc1cccc(S)c1, [CH2]NC(C)=O + O=[C]Nc1cccc(S)c1, 84.2
methyl: CCC(=O)Nc1cccc(S)c1, [CH2]C + O=[C]Nc1cccc(S)c1, 87.3
chloro: O=C(CCl)Nc1cccc(S)c1, O=[C]Nc1cccc(S)c1 + [CH2]Cl, 85.4
methylsulfonyl: CS(=O)(=O)CC(=O)Nc1cccc(S)c1, [CH2]S(C)(=O)=O + O=[C]Nc1cccc(S)c1, 91.4
phenyl: O=C(Cc1ccccc1)Nc1cccc(S)c1, O=[C]Nc1cccc(S)c1 + [CH2]c1ccccc1, 76.9
hydroxymethyl: O=C(CCO)Nc1cccc(S)c1, O=[C]Nc1cccc(S)c1 + [CH2]CO, 90.4
trifluoromethyl: O=C(CC(F)(F)F)Nc1cccc(S)c1, O=[C]Nc1cccc(S)c1 + [CH2]C(F)(F)F, 87.6
hydroxy: O=C(CO)Nc1cccc(S)c1, O=[C]Nc1cccc(S)c1 + [CH2]O, 85.7
acetyl: CC(=O)CC(=O)Nc1cccc(S)c1, [CH2]C(C)=O + O=[C]Nc1cccc(S)c1, 83.5
cyclopropyl: O=C(CC1CC1)Nc1cccc(S)c1, O=[C]Nc1cccc(S)c1 + [CH2]C1CC1, 85.7
nitro: O=C(C[N+](=O)[O-])Nc1cccc(S)c1, O=[C]Nc1cccc(S)c1 + [CH2][N+](=O)[O-], 85.1
fluoro: O=C(CF)Nc1cccc(S)c1, O=[C]Nc1cccc(S)c1 + [CH2]F, 89.1
ethyl: CCCC(=O)Nc1cccc(S)c1, [CH2]CC + O=[C]Nc1cccc(S)c1, 88.0
methoxy: COCC(=O)Nc1cccc(S)c1, [CH2]OC + O=[C]Nc1cccc(S)c1, 85.8
bromo: O=C(CBr)Nc1cccc(S)c1, O=[C]Nc1cccc(S)c1 + [CH2]Br, 86.4
benzyl: O=C(CCc1ccccc1)Nc1cccc(S)c1, O=[C]Nc1cccc(S)c1 + [CH2]Cc1ccccc1, 90.0
isopropyl: CC(C)CC(=O)Nc1cccc(S)c1, [CH2]C(C)C + O=[C]Nc1cccc(S)c1, 88.4

## Deprotonation enthalpy

substituent: molecule, product, deprotonation enthalpy (kcal/mol)
acetamido: CC(=O)NCNC(=O)C(N)N(C)C, CC(=O)NCNC(=O)C([NH-])N(C)C, 372.6
ethyl: CCCNC(=O)C(N)N(C)C, CCCNC(=O)C([NH-])N(C)C, 377.1
methylthio: CSCNC(=O)C(N)N(C)C, CSCNC(=O)C([NH-])N(C)C, 373.9
mercapto: CN(C)C(N)C(=O)NCS, CN(C)C([NH-])C(=O)NCS, 374.6
benzyl: CN(C)C(N)C(=O)NCCc1ccccc1, CN(C)C([NH-])C(=O)NCCc1ccccc1, 374.9
aminomethyl: CN(C)C(N)C(=O)NCCN, CN(C)C([NH-])C(=O)NCCN, 372.7
trifluoromethyl: CN(C)C(N)C(=O)NCC(F)(F)F, CN(C)C([NH-])C(=O)NCC(F)(F)F, 371.2
fluoro: CN(C)C(N)C(=O)NCF, CN(C)C([NH-])C(=O)NCF, 372.3
carboxy: CN(C)C(N)C(=O)NCC(=O)O, CN(C)C([NH-])C(=O)NCC(=O)O, 374.2
methyl: CCNC(=O)C(N)N(C)C, CCNC(=O)C([NH-])N(C)C, 377.9
phenyl: CN(C)C(N)C(=O)NCc1ccccc1, CN(C)C([NH-])C(=O)NCc1ccccc1, 375.1
methoxycarbonyl: COC(=O)CNC(=O)C(N)N(C)C, COC(=O)CNC(=O)C([NH-])N(C)C, 377.1
bromo: CN(C)C(N)C(=O)NCBr, CN(C)C([NH-])C(=O)NCBr, 369.8
methylsulfonyl: CN(C)C(N)C(=O)NCS(C)(=O)=O, CN(C)C([NH-])C(=O)NCS(C)(=O)=O, 365.8
methoxy: COCNC(=O)C(N)N(C)C, COCNC(=O)C([NH-])N(C)C, 374.6
acetyl: CC(=O)CNC(=O)C(N)N(C)C, CC(=O)CNC(=O)C([NH-])N(C)C, 371.7
chloro: CN(C)C(N)C(=O)NCCl, CN(C)C([NH-])C(=O)NCCl, 371.3
hydroxymethyl: CN(C)C(N)C(=O)NCCO, CN(C)C([NH-])C(=O)NCCO, 370.0
H: CNC(=O)C(N)N(C)C, CNC(=O)C([NH-])N(C)C, 377.9
vinyl: C=CCNC(=O)C(N)N(C)C, C=CCNC(=O)C([NH-])N(C)C, 376.5
dimethylamino: CN(C)CNC(=O)C(N)N(C)C, CN(C)CNC(=O)C([NH-])N(C)C, 375.4
hydroxy: CN(C)C(N)C(=O)NCO, CN(C)C([NH-])C(=O)NCO, 373.9
ethynyl: C#CCNC(=O)C(N)N(C)C, C#CCNC(=O)C([NH-])N(C)C, 375.2
isopropyl: CC(C)CNC(=O)C(N)N(C)C, CC(C)CNC(=O)C([NH-])N(C)C, 376.3
cyano: CN(C)C(N)C(=O)NCC#N, CN(C)C([NH-])C(=O)NCC#N, 369.1
tert-butyl: CN(C)C(N)C(=O)NCC(C)(C)C, CN(C)C([NH-])C(=O)NCC(C)(C)C, 376.0
acetoxy: CC(=O)OCNC(=O)C(N)N(C)C, CC(=O)OCNC(=O)C([NH-])N(C)C, 373.9
cyclopropyl: CN(C)C(N)C(=O)NCC1CC1, CN(C)C([NH-])C(=O)NCC1CC1, 376.3
amino: CN(C)C(N)C(=O)NCN, CN(C)C([NH-])C(=O)NCN, 375.3
carbamoyl: CN(C)C(N)C(=O)NCC(N)=O, CN(C)C([NH-])C(=O)NCC(N)=O, 367.0